Isomers, computed (gas phase, 298.15 K)

C7H9F3O2 (±0.01 eV)

| isomer | ΔH relative to the lowest isomer listed (eV) |
| --- | --- |
| O=C[C@H](/C=C/C(F)(F)F)CCO | 0.000 |
| O=C[C@H](/C=C\C(F)(F)F)CCO | 0.096 |

C7H11FOS (±0.009 eV)

| isomer | ΔH relative to the lowest isomer listed (eV) |
| --- | --- |
| C=C(CO/C=C/CF)SC | 0.000 |
| C=C(CO/C=C\CF)SC | 0.027 |

C10H13NO (±0.01 eV)

| isomer | ΔH relative to the lowest isomer listed (eV) |
| --- | --- |
| CC[N@]1C[C@H]1Oc1ccccc1 | 0.000 |
| CC[N@]1C[C@@H]1Oc1ccccc1 | 0.041 |

C9H7NO4 (±0.03 eV)

| isomer | ΔH relative to the lowest isomer listed (eV) |
| --- | --- |
| NC(=O)C(=O)C(=O)Oc1ccccc1 | 0.000 |
| CC(=O)C(=O)c1ccc([N+](=O)[O-])cc1 | 2.984 |
| O=CC(=O)Cc1ccc([N+](=O)[O-])cc1 | 3.263 |
| O=[N+]([O-])c1cc2ccc(CO)cc2o1 | 3.413 |
| O=C(Cc1ccccc1)C(=O)[N+](=O)[O-] | 3.435 |
| O=C[C@H]1O[C@@H]1c1ccc([N+](=O)[O-])cc1 | 4.169 |
| C=C/C=C(/C(=O)[N+](=O)[O-])c1ccco1 | 4.615 |
| C=C/C=C(\C(=O)c1ccco1)[N+](=O)[O-] | 4.648 |

C8H15NS (±0.009 eV)

| isomer | ΔH relative to the lowest isomer listed (eV) |
| --- | --- |
| C1C[C@H]2CCSC[C@@H]2CN1 | 0.000 |
| C1C[C@H]2CCSC[C@H]2CN1 | 0.069 |

C11H12O (±0.01 eV)

| isomer | ΔH relative to the lowest isomer listed (eV) |
| --- | --- |
| O=CC/C=C/Cc1ccccc1 | 0.000 |
| O=CC/C=C\Cc1ccccc1 | 0.055 |

C11H13F3O (±0.011 eV)

| isomer | ΔH relative to the lowest isomer listed (eV) |
| --- | --- |
| FC(F)(F)OC#C[C@H]1CC[C@@H]2CCC[C@@H]21 | 0.000 |
| FC(F)(F)OC#C[C@H]1CC[C@H]2CCC[C@H]21 | 0.022 |
| FC(F)(F)OC#C[C@H]1CC[C@H]2CCC[C@@H]21 | 0.381 |
| FC(F)(F)OC#C[C@H]1CC[C@@H]2CCC[C@H]21 | 0.384 |

C12H22N6O3S (±0.014 eV)

| isomer | ΔH relative to the lowest isomer listed (eV) |
| --- | --- |
| CS[C@H]1NC[C@H](C(=O)O)[C@@H](CCOc2nn[nH]n2)[C@@H]1N(C)C | 0.000 |
| CS[C@H]1NC[C@H](C(=O)O)[C@H](CCOc2nn[nH]n2)[C@H]1N(C)C | 0.055 |
| CS[C@H]1NC[C@H](C(=O)O)[C@@H](CCOc2nn[nH]n2)[C@H]1N(C)C | 0.073 |
| CS[C@H]1NC[C@@H](C(=O)O)[C@H](CCOc2nn[nH]n2)[C@H]1N(C)C | 0.116 |